Computed bond strengths (gas phase, 298.15 K, from a machine-learned potential, ±0.5 kcal/mol):

**O=C1CC(O)CCN1C1CC1**

bond	radicals formed	bond dissociation enthalpy (kcal/mol)
C-H	O=C1CC(O)C[CH]N1C1CC1 + [H] (hydrogen atom)	92.2
C-H	O=C1C[C](O)CCN1C1CC1 + [H] (hydrogen atom)	94.8
C-H	O=C1[CH]C(O)CCN1C1CC1 + [H] (hydrogen atom)	95.5
C-O	O=C1C[CH]CCN1C1CC1 + [OH] (hydroxyl radical)	95.9
C-N	O=C1CC(O)CC[N]1 + [CH]1CC1	100.8
C-H	O=C1CC(O)[CH]CN1C1CC1 + [H] (hydrogen atom)	101.8
C-H	O=C1CC(O)CCN1[C]1CC1 + [H] (hydrogen atom)	102.1
O-H	[O]C1CCN(C2CC2)C(=O)C1 + [H] (hydrogen atom)	106.8
C-H	O=C1CC(O)CCN1C1[CH]C1 + [H] (hydrogen atom)	109.4

**O=C1CC(O)CCN1CO**

bond	radicals formed	bond dissociation enthalpy (kcal/mol)
C-H	O=C1CC(O)C[CH]N1CO + [H] (hydrogen atom)	92.0
C-O	[CH2]N1CCC(O)CC1=O + [OH] (hydroxyl radical)	92.8
C-H	O=C1CC(O)CCN1[CH]O + [H] (hydrogen atom)	93.1
C-H	O=C1C[C](O)CCN1CO + [H] (hydrogen atom)	94.8
C-N	O=C1CC(O)CC[N]1 + [CH2]O	95.2
C-H	O=C1[CH]C(O)CCN1CO + [H] (hydrogen atom)	95.4
C-O	O=C1C[CH]CCN1CO + [OH] (hydroxyl radical)	95.7
C-H	O=C1CC(O)[CH]CN1CO + [H] (hydrogen atom)	101.4
O-H	[O]C1CCN(CO)C(=O)C1 + [H] (hydrogen atom)	107.4
O-H	[O]CN1CCC(O)CC1=O + [H] (hydrogen atom)	107.6